Calculated conformers (isolated molecules, atoms numbered as in the SMILES, hydrogens last, ±0.4 kJ/mol)

**Nc1ccc(BCC(F)(F)F)cc1**

conformer	shape	ΔE (kJ/mol)
1	H14-N1-C2-C3 160°; C4-C5-B6-C7 180°; C5-B6-C7-C8 180°; B6-C7-C8-F9 -179°	0.0
2	H14-N1-C2-C3 -22°; C4-C5-B6-C7 1°; C5-B6-C7-C8 0°; B6-C7-C8-F9 -61°	7.0

**Nc1ccc(BCCF)cc1**

conformer	shape	ΔE (kJ/mol)
1	H12-N1-C2-C3 -23°; C4-C5-B6-C7 -179°; C5-B6-C7-C8 180°; B6-C7-C8-F9 -179°	0.0
2	H12-N1-C2-C3 -23°; C4-C5-B6-C7 -177°; C5-B6-C7-C8 -162°; B6-C7-C8-F9 -177°	0.1
3	H12-N1-C2-C3 24°; C4-C5-B6-C7 4°; C5-B6-C7-C8 -145°; B6-C7-C8-F9 62°	2.2
4	H12-N1-C2-C3 23°; C4-C5-B6-C7 -176°; C5-B6-C7-C8 -148°; B6-C7-C8-F9 62°	2.5
5	H12-N1-C2-C3 -161°; C4-C5-B6-C7 177°; C5-B6-C7-C8 -86°; B6-C7-C8-F9 -179°	5.7

**Nc1ccc(BCCO)cc1**

conformer	shape	ΔE (kJ/mol)
1	H12-N1-C2-C3 23°; C4-C5-B6-C7 179°; C5-B6-C7-C8 -179°; B6-C7-C8-O9 -61°; C7-C8-O9-H21 62°	0.0
2	H12-N1-C2-C3 -24°; C4-C5-B6-C7 -180°; C5-B6-C7-C8 179°; B6-C7-C8-O9 180°; C7-C8-O9-H21 180°	0.4
3	H12-N1-C2-C3 23°; C4-C5-B6-C7 0°; C5-B6-C7-C8 176°; B6-C7-C8-O9 -177°; C7-C8-O9-H21 -55°	1.1
4	H12-N1-C2-C3 24°; C4-C5-B6-C7 2°; C5-B6-C7-C8 -139°; B6-C7-C8-O9 58°; C7-C8-O9-H21 61°	1.8
5	H12-N1-C2-C3 -160°; C4-C5-B6-C7 -5°; C5-B6-C7-C8 -90°; B6-C7-C8-O9 70°; C7-C8-O9-H21 -56°	2.4

**Nc1ccc(CBC(=O)O)cc1**

conformer	shape	ΔE (kJ/mol)
1	H13-N1-C2-C3 24°; C4-C5-C6-B7 -86°; C5-C6-B7-C8 -92°; C6-B7-C8-O9 -3°; B7-C8-O10-H20 178°	0.0
2	H13-N1-C2-C3 -26°; C4-C5-C6-B7 -85°; C5-C6-B7-C8 -99°; C6-B7-C8-O9 -99°; B7-C8-O10-H20 180°	2.1
3	H13-N1-C2-C3 -24°; C4-C5-C6-B7 -84°; C5-C6-B7-C8 -95°; C6-B7-C8-O9 -170°; B7-C8-O10-H20 -177°	4.7
4	H13-N1-C2-C3 -23°; C4-C5-C6-B7 -91°; C5-C6-B7-C8 93°; C6-B7-C8-O9 5°; B7-C8-O10-H20 3°	12.4

**Nc1ccc(CBC=O)cc1**

conformer	shape	ΔE (kJ/mol)
1	H12-N1-C2-C3 159°; C4-C5-C6-B7 -88°; C5-C6-B7-C8 -94°; C6-B7-C8-O9 2°	0.0
2	H12-N1-C2-C3 -158°; C4-C5-C6-B7 -83°; C5-C6-B7-C8 -92°; C6-B7-C8-O9 -104°	1.4
3	H12-N1-C2-C3 24°; C4-C5-C6-B7 -96°; C5-C6-B7-C8 90°; C6-B7-C8-O9 159°	1.7
4	H12-N1-C2-C3 -27°; C4-C5-C6-B7 -106°; C5-C6-B7-C8 -26°; C6-B7-C8-O9 -86°	10.3
5	H12-N1-C2-C3 156°; C4-C5-C6-B7 -114°; C5-C6-B7-C8 168°; C6-B7-C8-O9 81°	13.1

**Nc1ccc(CBCCO)cc1**

conformer	shape	ΔE (kJ/mol)
1	H13-N1-C2-C3 -28°; C4-C5-C6-B7 -96°; C5-C6-B7-C8 85°; C6-B7-C8-C9 -135°; B7-C8-C9-O10 54°	0.0
2	H13-N1-C2-C3 -157°; C4-C5-C6-B7 89°; C5-C6-B7-C8 -92°; C6-B7-C8-C9 138°; B7-C8-C9-O10 173°	0.8
3	H13-N1-C2-C3 26°; C4-C5-C6-B7 -82°; C5-C6-B7-C8 -89°; C6-B7-C8-C9 132°; B7-C8-C9-O10 172°	0.8
4	H13-N1-C2-C3 -156°; C4-C5-C6-B7 92°; C5-C6-B7-C8 -88°; C6-B7-C8-C9 -135°; B7-C8-C9-O10 54°	3.0
5	H13-N1-C2-C3 -156°; C4-C5-C6-B7 -90°; C5-C6-B7-C8 0°; C6-B7-C8-C9 180°; B7-C8-C9-O10 176°	5.5